# Torsional profiles of CN(C)[C@@H]1CCC1=O, calculated (gas phase, the rest relaxed at each angle, atoms numbered as in the SMILES, hydrogens last, ±0.1 kcal/mol)

{"c1_n2_c4_c5_angle_degrees": 0, "relative_energy_kcal_per_mol": 6.8}
{"c1_n2_c4_c5_angle_degrees": 30, "relative_energy_kcal_per_mol": 3.2}
{"c1_n2_c4_c5_angle_degrees": 60, "relative_energy_kcal_per_mol": 0.5}
{"c1_n2_c4_c5_angle_degrees": 90, "relative_energy_kcal_per_mol": 2.1}
{"c1_n2_c4_c5_angle_degrees": 120, "relative_energy_kcal_per_mol": 3.9}
{"c1_n2_c4_c5_angle_degrees": 150, "relative_energy_kcal_per_mol": 1.3}
{"c1_n2_c4_c5_angle_degrees": 180, "relative_energy_kcal_per_mol": 0.1}
{"c1_n2_c4_c5_angle_degrees": 210, "relative_energy_kcal_per_mol": 4.3}
{"c1_n2_c4_c5_angle_degrees": 240, "relative_energy_kcal_per_mol": 4.5}
{"c1_n2_c4_c5_angle_degrees": 270, "relative_energy_kcal_per_mol": 1.3}
{"c1_n2_c4_c5_angle_degrees": 300, "relative_energy_kcal_per_mol": 1.0}
{"c1_n2_c4_c5_angle_degrees": 330, "relative_energy_kcal_per_mol": 4.7}